**Computed reaction thermochemistry (gas phase, 298.15 K, from a machine-learned potential, ±0.03 eV)**

reaction	heat of reaction (eV)	Gibbs energy of reaction (eV)
C=CCC(C=C)OC + CC=CCCl -> C=CCC(C=C)OCC=CCCl + methane, C	-0.178	-0.061
C=CCC(C=C)OCCCCCl -> C=CCC(C=C)OCC=CCCl + hydrogen, [H][H]	1.321	0.941
C=CCC(C=C)OCC(O)CCCl -> C=CCC(C=C)OCC=CCCl + water, O	0.604	0.105
C=CCC(C=C)OCC1CC=CCC1CCl -> C=CCC(C=C)OCC=CCCl + 1,3-butadiene, C=CC=C	1.758	1.058
C=CC(CC1CC=CCC1)OCC=CCN -> C=CCC(C=C)OCC=CCN + 1,3-butadiene, C=CC=C	1.719	1.055
C=CCC(OCC=CCN)C1CC=CCC1 -> C=CCC(C=C)OCC=CCN + 1,3-butadiene, C=CC=C	1.687	1.015
C=CC(CCCBr)OCC=CCN -> C=CCC(C=C)OCC=CCN + hydrogen bromide, Br	0.821	0.292
C=CC(CCC)OCC=CCN -> C=CCC(C=C)OCC=CCN + hydrogen, [H][H]	1.342	0.935